## Geometry (calculated, isolated molecules, Å, at the energy minimum)

### NC/C=N/CF, C3H7FN2

13
NC/C=N/CF C3H7FN2
C -0.246 1.623 1.383
H -0.921 -1.584 -1.439
F -1.223 1.110 2.228
N 1.008 -0.891 -1.798
H -1.171 -0.725 0.919
C -0.402 -0.387 0.223
H 1.838 -0.644 -1.274
C -0.017 -1.337 -0.877
H 0.300 -2.275 -0.414
H -0.645 2.539 0.950
H 0.710 -0.027 -2.232
H 0.624 1.848 1.998
N 0.146 0.750 0.331

Rotational constants (GHz): 11.328, 1.673, 1.496

### NC/C=N\CF, C3H7FN2

13
NC/C=N\CF C3H7FN2
F 1.686 1.120 0.514
N -0.435 0.550 1.447
H -1.804 -0.503 0.440
H -0.995 -2.128 -1.381
H 0.905 -0.839 -0.651
H 0.154 0.561 -1.383
H 0.652 2.236 1.814
C -0.797 -0.089 0.414
H -0.536 -1.247 -2.661
C 0.820 1.181 1.608
H 1.338 0.717 2.447
N -0.928 -1.181 -1.733
C -0.059 -0.378 -0.876

Rotational constants (GHz): 7.563, 2.120, 1.700

### CS[C@@H](O)/C=C/C(=O)C1CCC1, C9H14O2S

26
CS[C@@H](O)/C=C/C(=O)C1CCC1 C9H14O2S
H -1.237 -1.294 1.116
C -1.571 -3.002 -0.219
C 1.459 0.396 0.054
C -0.048 -3.255 -0.274
C -0.792 2.793 1.385
H -2.036 -3.142 -1.193
H -1.896 -0.765 -0.446
H -0.102 0.703 -1.333
H 0.845 2.897 -1.935
H 0.358 -3.533 0.696
H -2.146 -3.540 0.530
O 2.022 -1.682 0.963
C 1.285 -1.066 0.214
C 0.156 -1.748 -0.513
H 2.250 0.842 0.640
H 1.928 4.031 -0.189
H -1.055 1.739 1.394
H 0.191 -1.510 -1.577
O 1.951 3.071 -0.190
C -1.276 -1.510 0.048
C 0.694 1.145 -0.746
H -1.561 3.365 1.898
H 0.162 2.945 1.883
C 0.810 2.625 -0.875
H 0.329 -3.937 -1.031
S -0.720 3.432 -0.300

Rotational constants (GHz): 1.412, 0.411, 0.356

### CS[C@@H](O)/C=C\C(=O)C1CCC1, C9H14O2S

26
CS[C@@H](O)/C=C\C(=O)C1CCC1 C9H14O2S
H -0.001 3.079 1.109
H 1.699 -1.203 0.823
C -1.267 2.747 -0.604
C 0.197 1.060 0.717
C 0.743 2.223 -2.480
H 0.431 -1.566 2.921
C -0.006 -0.219 0.009
H -1.693 0.990 -1.257
C 0.232 -3.338 1.512
H 1.173 -3.721 1.904
H -1.846 3.576 -0.197
C 0.639 -1.406 0.660
H 1.338 2.617 -3.300
C -0.331 2.273 0.463
H -0.553 -4.066 1.695
C -0.020 -1.890 1.986
H 0.090 1.440 -2.856
H 0.874 0.994 1.561
H -0.546 -2.816 -0.478
H -1.083 -1.651 1.996
S -0.222 3.606 -1.853
O -0.660 -0.348 -1.018
C 0.393 -2.803 0.071
H 1.176 -3.231 -0.549
H 1.408 1.822 -1.717
O -2.164 1.831 -1.118

Rotational constants (GHz): 2.011, 0.381, 0.369

### C=CO[C@@H](/C=C/C1CC1)OC, C9H14O2

25
C=CO[C@@H](/C=C/C1CC1)OC C9H14O2
H 3.640 2.266 0.633
O -1.739 -1.163 0.456
C 0.654 1.165 -0.721
C -1.392 -0.276 -0.607
C 1.582 2.208 -0.232
H -1.140 -2.311 -3.118
H 0.788 2.302 1.841
H -0.827 1.314 0.772
H 1.736 3.767 1.334
C -1.680 -1.881 -2.280
O -0.803 -0.949 -1.668
H -2.580 -1.381 -2.645
C 1.526 2.721 1.175
H -2.364 0.130 -0.904
H -0.003 -3.212 2.408
H 0.944 0.642 -1.624
H 0.282 -1.629 0.566
H 1.891 2.922 -0.984
C -0.484 0.813 -0.125
C 2.661 1.829 0.756
H -1.964 -2.669 -1.583
C -0.685 -1.835 1.005
H -1.835 -2.888 2.419
C -0.858 -2.696 2.004
H 2.648 0.813 1.121

Rotational constants (GHz): 1.616, 0.620, 0.503

### COCCC(=O)/C=C(\O)C(F)(F)F, C7H9F3O3

22
COCCC(=O)/C=C(\O)C(F)(F)F C7H9F3O3
H 0.828 -2.470 1.949
C -0.817 -0.870 -0.610
F -2.403 3.192 -2.125
C -0.996 0.566 -0.473
C 0.739 -1.759 1.120
O 1.103 -0.466 1.542
F -0.265 3.439 -2.160
O -1.048 0.880 -2.827
H 2.651 0.598 2.286
H -0.916 -0.100 -2.745
H 2.621 -1.103 2.800
C -1.094 1.327 -1.584
H -1.021 1.020 0.502
C -1.268 2.827 -1.532
H -1.020 -2.724 0.379
H -1.331 -1.317 1.425
C -0.699 -1.715 0.631
H 3.125 -0.681 1.147
C 2.448 -0.418 1.964
H 1.400 -2.097 0.312
O -0.737 -1.403 -1.722
F -1.299 3.273 -0.278

Rotational constants (GHz): 1.246, 0.415, 0.352